Isomers of C9H17ClN4O4 (calculated, gas phase, 298.15 K, machine-learned potential, ±0.012 eV)

| isomer | enthalpy above the lowest of these (eV) |
| --- | --- |
| NCOC(=O)[C@@]1(N)[C@@H](Cl)NCC[C@H]1NC(=O)CO | 0.204 |
| NCOC(=O)[C@]1(N)[C@@H](NC(=O)CO)CCN[C@@H]1Cl | 0.164 |
| NCOC(=O)[C@@]1(N)[C@@H](NC(=O)CO)CCN[C@@H]1Cl | 0.104 |
| NCOC(=O)[C@@]1(N)[C@H](Cl)NCC[C@@H]1NC(=O)CO | 0.000 |